# Electron affinities of radicals (computed, isolated molecules, 298.15 K, machine-learned potential, ±0.5 kcal/mol)

radical: anion; electron affinity (kcal/mol)
- CC(C)(C)CC=NC[S]: CC(C)(C)CC=NC[S-]; 52.1